Computed bond dissociation enthalpies (isolated molecules, 298.15 K, from a machine-learned potential, ±0.02 eV)

C=CC(=O)OCC1CC1

{"bond": "C-C", "radicals_formed": "[CH]=C + O=[C]OCC1CC1", "bond_dissociation_enthalpy_ev": 4.526}
{"bond": "C-O", "radicals_formed": "C=C[C]=O + [O]CC1CC1", "bond_dissociation_enthalpy_ev": 4.316}
{"bond": "C-O", "radicals_formed": "C=CC([O])=O + [CH2]C1CC1", "bond_dissociation_enthalpy_ev": 3.792}
{"bond": "C-C", "radicals_formed": "[CH2]OC(=O)C=C + [CH]1CC1", "bond_dissociation_enthalpy_ev": 4.270}
{"bond": "C-H", "radicals_formed": "[CH]=CC(=O)OCC1CC1 + [H]", "bond_dissociation_enthalpy_ev": 4.870}
{"bond": "C-H", "radicals_formed": "C=[C]C(=O)OCC1CC1 + [H]", "bond_dissociation_enthalpy_ev": 4.866}
{"bond": "C-H", "radicals_formed": "C=CC(=O)O[CH]C1CC1 + [H]", "bond_dissociation_enthalpy_ev": 4.154}
{"bond": "C-H", "radicals_formed": "C=CC(=O)OC[C]1CC1 + [H]", "bond_dissociation_enthalpy_ev": 4.656}
{"bond": "C-H", "radicals_formed": "C=CC(=O)OCC1[CH]C1 + [H]", "bond_dissociation_enthalpy_ev": 4.725}

CS(=O)(=O)C1CCSC1

{"bond": "C-S", "radicals_formed": "[CH3] + O=[S](=O)C1CCSC1", "bond_dissociation_enthalpy_ev": 3.083}
{"bond": "C-S", "radicals_formed": "C[S](=O)=O + [CH]1CCSC1", "bond_dissociation_enthalpy_ev": 3.027}
{"bond": "C-H", "radicals_formed": "[CH2]S(=O)(=O)C1CCSC1 + [H]", "bond_dissociation_enthalpy_ev": 4.546}
{"bond": "C-H", "radicals_formed": "CS(=O)(=O)[C]1CCSC1 + [H]", "bond_dissociation_enthalpy_ev": 4.207}
{"bond": "C-H", "radicals_formed": "CS(=O)(=O)C1[CH]CSC1 + [H]", "bond_dissociation_enthalpy_ev": 4.266}
{"bond": "C-H", "radicals_formed": "CS(=O)(=O)C1C[CH]SC1 + [H]", "bond_dissociation_enthalpy_ev": 3.968}
{"bond": "C-H", "radicals_formed": "CS(=O)(=O)C1[CH]SCC1 + [H]", "bond_dissociation_enthalpy_ev": 3.838}

NC(=O)CNC(=O)C[N+](=O)[O-]

{"bond": "C-N", "radicals_formed": "[NH2] + O=[C]CNC(=O)C[N+](=O)[O-]", "bond_dissociation_enthalpy_ev": 4.378}
{"bond": "C-C", "radicals_formed": "N[C]=O + [CH2]NC(=O)C[N+](=O)[O-]", "bond_dissociation_enthalpy_ev": 3.537}
{"bond": "C-N", "radicals_formed": "[CH2]C(N)=O + [NH]C(=O)C[N+](=O)[O-]", "bond_dissociation_enthalpy_ev": 4.180}
{"bond": "C-N", "radicals_formed": "[NH]CC(N)=O + O=[C]C[N+](=O)[O-]", "bond_dissociation_enthalpy_ev": 4.276}
{"bond": "C-C", "radicals_formed": "NC(=O)CN[C]=O + [CH2][N+](=O)[O-]", "bond_dissociation_enthalpy_ev": 3.720}
{"bond": "N-H", "radicals_formed": "[NH]C(=O)CNC(=O)C[N+](=O)[O-] + [H]", "bond_dissociation_enthalpy_ev": 4.932}
{"bond": "C-H", "radicals_formed": "NC(=O)[CH]NC(=O)C[N+](=O)[O-] + [H]", "bond_dissociation_enthalpy_ev": 3.746}
{"bond": "N-H", "radicals_formed": "NC(=O)C[N]C(=O)C[N+](=O)[O-] + [H]", "bond_dissociation_enthalpy_ev": 4.769}
{"bond": "C-H", "radicals_formed": "NC(=O)CNC(=O)[CH][N+](=O)[O-] + [H]", "bond_dissociation_enthalpy_ev": 4.166}
{"bond": "C-N", "radicals_formed": "[CH2]C(=O)NCC(N)=O + O=[N+][O-]", "bond_dissociation_enthalpy_ev": 2.342}